# Tautomeric equilibria (calculated, gas phase, 298.15 K, ±3 kJ/mol)

tautomer A,tautomer B,ΔH (A to B) (kJ/mol),ΔG (A to B) (kJ/mol),B at equilibrium (%)
C=CC(OC=CC(=N)O)c1ccco1,C=CC(OC=CC(N)=O)c1ccco1,-47.0,-49.3,>99